Reaction energies, computed (isolated molecules, 298.15 K, machine-learned potential, ±0.8 kcal/mol)

reaction: reaction enthalpy (kcal/mol) | ΔG (kcal/mol)
N#CCNC(=O)c1cccc(S)c1 + O[N+](=O)[O-] ⇌ N#CCNC(=O)c1cc(S)cc([N+](=O)[O-])c1 + O: -28.7 | -27.2
N#CCNC(=O)c1cccc(S)c1 + ClCl ⇌ N#CCNC(=O)c1cc(S)cc(Cl)c1 + Cl: -28.5 | -27.9
N#CCNC(=O)c1cccc(S)c1 + ClCl ⇌ N#CC(Cl)NC(=O)c1cccc(S)c1 + Cl: -25.0 | -24.4
N#CCNC(=O)c1cccc(S)c1 + O[N+](=O)[O-] ⇌ N#CCNC(=O)c1cc(S)ccc1[N+](=O)[O-] + O: -24.6 | -23.1
N#CCNC(=O)c1cccc(S)c1 + C ⇌ CC#N + CNC(=O)c1cccc(S)c1: -1.5 | -3.4
N#CCNC(=O)c1cccc(S)c1 + C ⇌ Cc1cccc(S)c1 + N#CCNC=O: 8.6 | 5.1
N#CCNC(=O)c1cccc(S)c1 + O ⇌ NC(=O)CNC(=O)c1cccc(S)c1: -23.2 | -11.2
N#CCNC(=O)c1cccc(S)c1 + O ⇌ N#CCN + O=C(O)c1cccc(S)c1: 2.4 | 0.9
N#Cc1cccc(C(=O)NCC(N)=O)c1 + O ⇌ N + N#Cc1cccc(C(=O)NCC(=O)O)c1: 2.2 | 2.7
N#Cc1cccc(C(=O)NCC(N)=O)c1 + O[N+](=O)[O-] ⇌ N#Cc1cc(C(=O)NCC(N)=O)ccc1[N+](=O)[O-] + O: -22.9 | -21.1
N#Cc1cccc(C(=O)NCC(N)=O)c1 + ClCl ⇌ N#Cc1cc(Cl)cc(C(=O)NCC(N)=O)c1 + Cl: -27.8 | -27.2
N#Cc1cccc(C(=O)NCC(N)=O)c1 + C ⇌ CC(N)=O + CNC(=O)c1cccc(C#N)c1: 5.5 | 1.7
N#Cc1cccc(C(=O)NCC(N)=O)c1 + O[N+](=O)[O-] ⇌ N#Cc1cc(C(=O)NCC(N)=O)cc([N+](=O)[O-])c1 + O: -27.3 | -25.7
N#Cc1cccc(C(=O)NCC(N)=O)c1 + ClCl ⇌ N#Cc1cccc(C(=O)NC(Cl)C(N)=O)c1 + Cl: -28.2 | -26.8
N#Cc1cccc(C(=O)NCC(N)=O)c1 + O ⇌ N#Cc1cccc(C(=O)O)c1 + NCC(N)=O: 5.5 | 4.3
N#Cc1cccc(C(=O)NCC(N)=O)c1 + ClCl ⇌ N#Cc1cccc(C(=O)NCC(N)=O)c1Cl + Cl: -24.2 | -22.3